## Computed proton affinities (isolated molecules, 298.15 K, ±2 kJ/mol)

### C=CCOc1nnns1

ion formed: atom, proton affinity (kJ/mol)
C=CCOc1[nH+]nns1: N, 866.2
C=CCOc1n[nH+]ns1: N, 854.1
C=CCOc1nn[nH+]s1: N, 834.3
C=CC[OH+]c1nnns1: O, 691.2

### C=CCP(C)C1CCCCC1

C=CC[PH+](C)C1CCCCC1: P, 980.4

### C=CCS(=O)(=O)C1CCSc2nnc(C)c(S)c2C1C(C)=O

C=CCS(=O)(=O)C1CCSc2[nH+]nc(C)c(S)c2C1C(C)=O: N, 962.4
C=CCS(=O)(=O)C1CCSc2n[nH+]c(C)c(S)c2C1C(C)=O: N, 950.4
C=CCS(=O)(=[OH+])C1CCSc2nnc(C)c(S)c2C1C(C)=O: O, 854.3
C=CCS(=O)(=O)C1CCSc2nnc(C)c(S)c2C1C(C)=[OH+]: O, 850.5
C=CCS(=O)(=O)C1CC[SH+]c2nnc(C)c(S)c2C1C(C)=O: S, 846.5

### C=CCS(=O)(=O)c1cccc(NCC2CCCS2)c1S(N)(=O)=O

C=CCS(=O)(=O)c1cccc([NH2+]CC2CCCS2)c1S(N)(=O)=O: N, 930.1
C=CCS(=O)(=O)c1cccc(NCC2CCC[SH+]2)c1S(N)(=O)=O: S, 863.7
C=CCS(=O)(=[OH+])c1cccc(NCC2CCCS2)c1S(N)(=O)=O: O, 861.3

### C=CCSC(Br)Sc1ccon1

C=CCSC(Br)Sc1cco[nH+]1: N, 894.4
C=CC[SH+]C(Br)Sc1ccon1: S, 852.9
C=CCSC(Br)[SH+]c1ccon1: S, 790.2

### C=CCSc1conn1

C=CCSc1con[nH+]1: N, 829.8
C=CCSc1co[nH+]n1: N, 786.6
C=CC[SH+]c1conn1: S, 786.1

### C=CC[Si](C)(C)c1nnsn1

C=CC[Si](C)(C)c1nsn[nH+]1: N, 894.7
C=CC[Si](C)(C)c1nns[nH+]1: N, 854.1
C=CC[Si](C)(C)c1n[nH+]sn1: N, 831.8